**Conformers (computed, gas phase, atoms numbered as in the SMILES, hydrogens last, from a machine-learned potential, ±0.4 kJ/mol)**

C#CS[C@@]12COCC[C@@H]1[C@H](C(C)=O)[C@@H](SC)C2

{"conformer": "1", "shape": "C2-S3-C4-C5 -69°; C9-C10-C11-C12 76°; C10-C14-S15-C16 -65°; S3 on C4 equatorial; C17 on C4 axial; C10 on C9 equatorial", "relative_energy_kj_per_mol": 0.00}
{"conformer": "2", "shape": "C2-S3-C4-C5 -68°; C9-C10-C11-C12 86°; C10-C14-S15-C16 66°; S3 on C4 equatorial; C17 on C4 axial; C10 on C9 equatorial", "relative_energy_kj_per_mol": 2.51}
{"conformer": "3", "shape": "C2-S3-C4-C5 71°; C9-C10-C11-C12 86°; C10-C14-S15-C16 68°; S3 on C4 equatorial; C17 on C4 axial; C10 on C9 equatorial", "relative_energy_kj_per_mol": 4.20}
{"conformer": "4", "shape": "C2-S3-C4-C5 -68°; C9-C10-C11-C12 -160°; C10-C14-S15-C16 -170°; S3 on C4 equatorial; C17 on C4 axial; C10 on C9 equatorial", "relative_energy_kj_per_mol": 8.43}
{"conformer": "5", "shape": "C2-S3-C4-C5 70°; C9-C10-C11-C12 -160°; C10-C14-S15-C16 -171°; S3 on C4 equatorial; C17 on C4 axial; C10 on C9 equatorial", "relative_energy_kj_per_mol": 11.27}

COS(=O)(=O)c1cccc(CCl)c1

{"conformer": "1", "shape": "C1-O2-S3-O4 -174°; O2-S3-C6-C7 76°; C9-C10-C11-Cl12 -93°", "relative_energy_kj_per_mol": 0.00}
{"conformer": "2", "shape": "C1-O2-S3-O4 174°; O2-S3-C6-C7 110°; C9-C10-C11-Cl12 -83°", "relative_energy_kj_per_mol": 0.79}
{"conformer": "3", "shape": "C1-O2-S3-O4 -67°; O2-S3-C6-C7 93°; C9-C10-C11-Cl12 -89°", "relative_energy_kj_per_mol": 5.46}
{"conformer": "4", "shape": "C1-O2-S3-O4 63°; O2-S3-C6-C7 90°; C9-C10-C11-Cl12 88°", "relative_energy_kj_per_mol": 6.32}
{"conformer": "5", "shape": "C1-O2-S3-O4 68°; O2-S3-C6-C7 84°; C9-C10-C11-Cl12 90°", "relative_energy_kj_per_mol": 6.41}

CO[C@@H]1C[C@@H](C(F)(F)F)[C@@H](N/C=N\O)C[C@]1(NOC#N)C(F)(F)F

{"conformer": "1", "shape": "C1-O2-C3-C4 -77°; C4-C5-C6-F7 68°; C5-C10-N11-C12 -172°; C10-N11-C12-N13 32°; C12-N13-O14-H35 -177°; O2 on C3 equatorial; C6 on C5 axial; N11 on C10 equatorial; N17 on C16 equatorial; C21 on C16 axial", "relative_energy_kj_per_mol": 0.00}
{"conformer": "2", "shape": "C1-O2-C3-C4 -76°; C4-C5-C6-F7 -47°; C5-C10-N11-C12 86°; C10-N11-C12-N13 -166°; C12-N13-O14-H35 179°; O2 on C3 equatorial; C6 on C5 axial; N11 on C10 equatorial; N17 on C16 equatorial; C21 on C16 axial", "relative_energy_kj_per_mol": 0.22}
{"conformer": "3", "shape": "C1-O2-C3-C4 -152°; C4-C5-C6-F7 -47°; C5-C10-N11-C12 -69°; C10-N11-C12-N13 -162°; C12-N13-O14-H35 179°; O2 on C3 equatorial; C6 on C5 axial; N11 on C10 equatorial; N17 on C16 equatorial; C21 on C16 axial", "relative_energy_kj_per_mol": 11.09}
{"conformer": "4", "shape": "C1-O2-C3-C4 -87°; C4-C5-C6-F7 70°; C5-C10-N11-C12 -173°; C10-N11-C12-N13 28°; C12-N13-O14-H35 -179°; O2 on C3 equatorial; C6 on C5 axial; N11 on C10 equatorial; N17 on C16 equatorial; C21 on C16 axial", "relative_energy_kj_per_mol": 11.53}
{"conformer": "5", "shape": "C1-O2-C3-C4 -152°; C4-C5-C6-F7 -51°; C5-C10-N11-C12 86°; C10-N11-C12-N13 -168°; C12-N13-O14-H35 179°; O2 on C3 equatorial; C6 on C5 axial; N11 on C10 equatorial; N17 on C16 equatorial; C21 on C16 axial", "relative_energy_kj_per_mol": 13.67}

CO[C@@H]1C[C@@H](C(F)(F)F)[C@H](N/C=N/O)C[C@]1(NOC#N)C(F)(F)F

{"conformer": "1", "shape": "C1-O2-C3-C4 -88°; C4-C5-C6-F7 -47°; C5-C10-N11-C12 166°; C10-N11-C12-N13 -4°; C12-N13-O14-H35 178°; O2 on C3 axial; C6 on C5 equatorial; N11 on C10 equatorial; N17 on C16 axial; C21 on C16 equatorial", "relative_energy_kj_per_mol": 0.00}
{"conformer": "2", "shape": "C1-O2-C3-C4 -85°; C4-C5-C6-F7 -170°; C5-C10-N11-C12 151°; C10-N11-C12-N13 13°; C12-N13-O14-H35 163°; O2 on C3 axial; C6 on C5 equatorial; N11 on C10 equatorial; N17 on C16 axial; C21 on C16 equatorial", "relative_energy_kj_per_mol": 5.88}
{"conformer": "3", "shape": "C1-O2-C3-C4 -86°; C4-C5-C6-F7 -167°; C5-C10-N11-C12 95°; C10-N11-C12-N13 -155°; C12-N13-O14-H35 -177°; O2 on C3 axial; C6 on C5 equatorial; N11 on C10 equatorial; N17 on C16 axial; C21 on C16 equatorial", "relative_energy_kj_per_mol": 12.41}
{"conformer": "4", "shape": "C1-O2-C3-C4 -78°; C4-C5-C6-F7 177°; C5-C10-N11-C12 -57°; C10-N11-C12-N13 -9°; C12-N13-O14-H35 177°", "relative_energy_kj_per_mol": 19.04}
{"conformer": "5", "shape": "C1-O2-C3-C4 41°; C4-C5-C6-F7 -170°; C5-C10-N11-C12 -56°; C10-N11-C12-N13 -12°; C12-N13-O14-H35 178°; O2 on C3 axial; C6 on C5 equatorial; N11 on C10 equatorial; N17 on C16 axial; C21 on C16 equatorial", "relative_energy_kj_per_mol": 26.28}

O=S(=O)(NC1COCOC1)[C@@H](C1CCCCC1)[C@@H](O)CO

{"conformer": "1", "shape": "O1-S2-N4-C5 -24°; S2-N4-C5-C6 -145°; O1-S2-C11-C12 55°; S2-C11-C12-C13 -73°; S2-C11-C18-O19 -62°; N4 on C5 equatorial; C11 on C12 axial; hydrogen bond N4-H···O19 2.12 Å; hydrogen bond O19-H···O21 2.24 Å", "relative_energy_kj_per_mol": 0.00}
{"conformer": "2", "shape": "O1-S2-N4-C5 -20°; S2-N4-C5-C6 -167°; O1-S2-C11-C12 -177°; S2-C11-C12-C13 85°; S2-C11-C18-O19 67°; hydrogen bond O19-H···O1 1.88 Å; hydrogen bond O21-H···O19 2.14 Å", "relative_energy_kj_per_mol": 5.20}
{"conformer": "3", "shape": "O1-S2-N4-C5 16°; S2-N4-C5-C6 156°; O1-S2-C11-C12 176°; S2-C11-C12-C13 92°; S2-C11-C18-O19 57°; hydrogen bond O19-H···O1 1.82 Å; hydrogen bond O21-H···O19 2.14 Å", "relative_energy_kj_per_mol": 7.11}
{"conformer": "4", "shape": "O1-S2-N4-C5 -13°; S2-N4-C5-C6 163°; O1-S2-C11-C12 -46°; S2-C11-C12-C13 -148°; S2-C11-C18-O19 73°; hydrogen bond O19-H···O3 1.88 Å; hydrogen bond O21-H···O19 2.21 Å", "relative_energy_kj_per_mol": 18.21}
{"conformer": "5", "shape": "O1-S2-N4-C5 -148°; S2-N4-C5-C6 73°; O1-S2-C11-C12 -63°; S2-C11-C12-C13 -92°; S2-C11-C18-O19 161°", "relative_energy_kj_per_mol": 21.39}

O=S(=O)(NC1COCOC1)[C@@H](C1CCCCC1)[C@H](O)CO

{"conformer": "1", "shape": "O1-S2-N4-C5 11°; S2-N4-C5-C6 -84°; O1-S2-C11-C12 -72°; S2-C11-C12-C13 87°; S2-C11-C18-O19 169°; hydrogen bond O21-H···O3 2.10 Å", "relative_energy_kj_per_mol": 0.00}
{"conformer": "2", "shape": "O1-S2-N4-C5 25°; S2-N4-C5-C6 153°; O1-S2-C11-C12 49°; S2-C11-C12-C13 -142°; S2-C11-C18-O19 68°; hydrogen bond N4-H···O21 1.95 Å; hydrogen bond O19-H···O3 1.93 Å", "relative_energy_kj_per_mol": 8.27}
{"conformer": "3", "shape": "O1-S2-N4-C5 -26°; S2-N4-C5-C6 76°; O1-S2-C11-C12 -151°; S2-C11-C12-C13 175°; S2-C11-C18-O19 59°; hydrogen bond O19-H···O1 1.86 Å; hydrogen bond O21-H···O1 2.23 Å", "relative_energy_kj_per_mol": 16.50}
{"conformer": "4", "shape": "O1-S2-N4-C5 -131°; S2-N4-C5-C6 -160°; O1-S2-C11-C12 52°; S2-C11-C12-C13 153°; S2-C11-C18-O19 -79°; hydrogen bond O19-H···O3 2.04 Å", "relative_energy_kj_per_mol": 18.00}
{"conformer": "5", "shape": "O1-S2-N4-C5 144°; S2-N4-C5-C6 140°; O1-S2-C11-C12 161°; S2-C11-C12-C13 -150°; S2-C11-C18-O19 -70°; hydrogen bond O19-H···O3 2.04 Å", "relative_energy_kj_per_mol": 22.30}